Enthalpies of homolysis, computed (isolated molecules, 298.15 K, machine-learned potential, ±0.5 kcal/mol):

**C=CC1CC(C(C)=O)CCC1=O**

bond,radicals formed,enthalpy of homolysis (kcal/mol)
C-H,C=C[C]1CC(C(C)=O)CCC1=O + [H] (hydrogen atom),78.1
C-C,C=CC1C[CH]CCC1=O + C[C]=O (acetyl radical),81.6
C-C,C=CC1CC([C]=O)CCC1=O + [CH3] (methyl radical),83.9
C-H,C=CC1C[C](C(C)=O)CCC1=O + [H] (hydrogen atom),89.4
C-H,C=CC1CC(C(C)=O)C[CH]C1=O + [H] (hydrogen atom),91.0
C-C,[CH]=C (vinyl radical) + CC(=O)C1C[CH]C(=O)CC1,92.1
C-H,[CH2]C(=O)C1CCC(=O)C(C=C)C1 + [H] (hydrogen atom),95.9
C-H,C=CC1CC(C(C)=O)[CH]CC1=O + [H] (hydrogen atom),97.9
C-H,C=CC1[CH]C(C(C)=O)CCC1=O + [H] (hydrogen atom),98.2
C-H,C=[C]C1CC(C(C)=O)CCC1=O + [H] (hydrogen atom),107.7
C-H,[CH]=CC1CC(C(C)=O)CCC1=O + [H] (hydrogen atom),111.8

**Brc1ccc2ccccc2c1**

bond,radicals formed,enthalpy of homolysis (kcal/mol)
C-Br,[Br] (bromine atom) + [c]1ccc2ccccc2c1,82.3
C-H,Brc1ccc2cc[c]cc2c1 + [H] (hydrogen atom),112.9
C-H,Brc1ccc2c[c]ccc2c1 + [H] (hydrogen atom),113.0
C-H,Brc1c[c]c2ccccc2c1 + [H] (hydrogen atom),113.2
C-H,Brc1ccc2[c]cccc2c1 + [H] (hydrogen atom),113.2
C-H,Brc1ccc2ccc[c]c2c1 + [H] (hydrogen atom),113.3
C-H,Brc1[c]cc2ccccc2c1 + [H] (hydrogen atom),114.2
C-H,Brc1[c]c2ccccc2cc1 + [H] (hydrogen atom),114.3

**O=C(O)C1CCC(=O)C(C(F)(F)F)C1**

bond,radicals formed,enthalpy of homolysis (kcal/mol)
C-C,O=C1[CH]CC(C(=O)O)CC1 + F[C](F)F,88.3
C-C,O=[C]O + O=C1CC[CH]CC1C(F)(F)F,91.4
C-H,O=C(O)C1C[CH]C(=O)C(C(F)(F)F)C1 + [H] (hydrogen atom),92.2
C-H,O=C(O)[C]1CCC(=O)C(C(F)(F)F)C1 + [H] (hydrogen atom),92.3
C-H,O=C1CCC(C(=O)O)C[C]1C(F)(F)F + [H] (hydrogen atom),94.2
C-H,O=C(O)C1[CH]CC(=O)C(C(F)(F)F)C1 + [H] (hydrogen atom),99.4
C-H,O=C(O)C1[CH]C(C(F)(F)F)C(=O)CC1 + [H] (hydrogen atom),100.1
C-O,O=[C]C1CCC(=O)C(C(F)(F)F)C1 + [OH] (hydroxyl radical),109.8
O-H,[O]C(=O)C1CCC(=O)C(C(F)(F)F)C1 + [H] (hydrogen atom),110.2
C-F,O=C(O)C1CCC(=O)C([C](F)F)C1 + [F] (fluorine atom),126.4